**Bonds broken and formed (computed, isolated molecules, 298.15 K, bond dissociation enthalpies in kcal/mol, machine-learned potential, ±0.5 kcal/mol)**

CC(C)(C)C1=NOCC1 + C → CC(C)(C)C + C1=NOCC1: ΔH 6.9 kcal/mol
  broken: C-C in CC(C)(C)C1=NOCC1 102.9, C-H in C 104.7
  formed: C-C in CC(C)(C)C 87.6, C-H in C1=NOCC1 113.1